## Vibrations, calculated (isolated molecules, harmonic)

### C=C[C@@H](O)C[C@@H]([SiH3])C=C, C7H14OSi

Frequencies (harmonic, cm-1): 44, 66, 69, 96, 127, 149, 206, 258, 283, 297, 315, 353, 403, 486, 537, 595, 621, 662, 708, 811, 860, 909, 926, 941, 950, 961, 964, 966, 1019, 1021, 1025, 1077, 1081, 1114, 1176, 1186, 1239, 1284, 1304, 1324, 1327, 1340, 1369, 1421, 1457, 1468, 1478, 1681, 1691, 2236, 2241, 2257, 3012, 3028, 3050, 3078, 3122, 3140, 3145, 3154, 3236, 3237, 3840
Zero-point energy: 119.3 kcal/mol
Entropy at 298.15 K (vibrations below 60 cm^-1 counted as 60): 452.2 J/(mol K)
Rotational constants (GHz): 1.982, 0.711, 0.626

### C=C[C@@H](O)C[C@H]([SiH3])C=C, C7H14OSi

Frequencies (harmonic, cm-1): 37, 72, 88, 101, 136, 165, 201, 260, 290, 320, 345, 361, 382, 506, 523, 595, 644, 654, 708, 810, 857, 892, 923, 941, 951, 962, 963, 982, 1022, 1024, 1028, 1058, 1072, 1119, 1145, 1180, 1245, 1269, 1306, 1329, 1343, 1357, 1377, 1413, 1453, 1469, 1502, 1678, 1690, 2240, 2249, 2254, 3020, 3030, 3040, 3084, 3140, 3142, 3151, 3154, 3236, 3239, 3835
Zero-point energy: 119.5 kcal/mol
Entropy at 298.15 K (vibrations below 60 cm^-1 counted as 60): 446.1 J/(mol K)
Rotational constants (GHz): 1.759, 0.773, 0.743